**Computed bonds broken and formed (isolated molecules, 298.15 K, bond dissociation enthalpies in kJ/mol, from a machine-learned potential, ±2 kJ/mol)**

CN(C)C1(Cl)CCC1N + ClCl -> CN(C)C1(Cl)C(N)CC1Cl + Cl; broken C-H in CN(C)C1(Cl)CCC1N 427.9, Cl-Cl in ClCl 242.0; formed C-Cl in CN(C)C1(Cl)C(N)CC1Cl 356.8, H-Cl in Cl 431.1; ΔH 669.9 - 787.9 = -118.0 kJ/mol

CC(C)(C)C(NC(=O)c1ccccc1)[N+](=O)[O-] + Br -> CBr + CC(C)C(NC(=O)c1ccccc1)[N+](=O)[O-]; broken C-C in CC(C)(C)C(NC(=O)c1ccccc1)[N+](=O)[O-] 360.7, Br-H in Br 364.7; formed C-Br in CBr 293.5, C-H in CC(C)C(NC(=O)c1ccccc1)[N+](=O)[O-] 405.8; ΔH 725.4 - 699.3 = 26.1 kJ/mol